Calculated enthalpies of homolysis (isolated molecules, 298.15 K, some bonds left out, from a machine-learned potential, ±0.5 kcal/mol)

COCCCP(=O)(OC)OC

{"bond": "O-P", "radicals_formed": "COCCC[P](=O)OC + methoxy radical, C[O]", "enthalpy_of_homolysis_kcal_per_mol": 110.2}
{"bond": "C-H", "radicals_formed": "COCC[CH]P(=O)(OC)OC + hydrogen atom, [H]", "enthalpy_of_homolysis_kcal_per_mol": 99.3}
{"bond": "C-H", "radicals_formed": "[CH2]OP(=O)(CCCOC)OC + hydrogen atom, [H]", "enthalpy_of_homolysis_kcal_per_mol": 99.2}
{"bond": "C-H", "radicals_formed": "COC[CH]CP(=O)(OC)OC + hydrogen atom, [H]", "enthalpy_of_homolysis_kcal_per_mol": 98.7}
{"bond": "C-H", "radicals_formed": "[CH2]OCCCP(=O)(OC)OC + hydrogen atom, [H]", "enthalpy_of_homolysis_kcal_per_mol": 96.3}
{"bond": "C-H", "radicals_formed": "CO[CH]CCP(=O)(OC)OC + hydrogen atom, [H]", "enthalpy_of_homolysis_kcal_per_mol": 96.0}
{"bond": "C-P", "radicals_formed": "[CH2]CCOC + CO[P](=O)OC", "enthalpy_of_homolysis_kcal_per_mol": 92.8}
{"bond": "C-C", "radicals_formed": "[CH2]COC + [CH2]P(=O)(OC)OC", "enthalpy_of_homolysis_kcal_per_mol": 91.5}
{"bond": "C-O", "radicals_formed": "COCCCP([O])(=O)OC + methyl radical, [CH3]", "enthalpy_of_homolysis_kcal_per_mol": 90.0}
{"bond": "C-O", "radicals_formed": "methoxy radical, C[O] + [CH2]CCP(=O)(OC)OC", "enthalpy_of_homolysis_kcal_per_mol": 87.1}
{"bond": "C-C", "radicals_formed": "[CH2]OC + [CH2]CP(=O)(OC)OC", "enthalpy_of_homolysis_kcal_per_mol": 87.0}
{"bond": "C-O", "radicals_formed": "methyl radical, [CH3] + COP(=O)(CCC[O])OC", "enthalpy_of_homolysis_kcal_per_mol": 83.3}

CC#CCC(=N)C(=O)OC

{"bond": "C-C", "radicals_formed": "methyl radical, [CH3] + [C]#CCC(=N)C(=O)OC", "enthalpy_of_homolysis_kcal_per_mol": 125.9}
{"bond": "C-C", "radicals_formed": "[C]#CC + [CH2]C(=N)C(=O)OC", "enthalpy_of_homolysis_kcal_per_mol": 112.4}
{"bond": "C-O", "radicals_formed": "CC#CCC(=N)[C]=O + methoxy radical, C[O]", "enthalpy_of_homolysis_kcal_per_mol": 100.2}
{"bond": "C-H", "radicals_formed": "[CH2]OC(=O)C(=N)CC#CC + hydrogen atom, [H]", "enthalpy_of_homolysis_kcal_per_mol": 99.6}
{"bond": "N-H", "radicals_formed": "CC#CCC(=[N])C(=O)OC + hydrogen atom, [H]", "enthalpy_of_homolysis_kcal_per_mol": 93.2}
{"bond": "C-H", "radicals_formed": "[CH2]C#CCC(=N)C(=O)OC + hydrogen atom, [H]", "enthalpy_of_homolysis_kcal_per_mol": 91.1}
{"bond": "C-C", "radicals_formed": "CC#CC[C]=N + CO[C]=O", "enthalpy_of_homolysis_kcal_per_mol": 90.4}
{"bond": "C-H", "radicals_formed": "CC#C[CH]C(=N)C(=O)OC + hydrogen atom, [H]", "enthalpy_of_homolysis_kcal_per_mol": 82.1}
{"bond": "C-C", "radicals_formed": "[CH2]C#CC + COC(=O)[C]=N", "enthalpy_of_homolysis_kcal_per_mol": 78.7}

Fc1cccnc1F

{"bond": "C-F", "radicals_formed": "fluorine atom, [F] + Fc1[c]cccn1", "enthalpy_of_homolysis_kcal_per_mol": 123.7}
{"bond": "C-F", "radicals_formed": "Fc1[c]nccc1 + fluorine atom, [F]", "enthalpy_of_homolysis_kcal_per_mol": 123.6}
{"bond": "C-H", "radicals_formed": "Fc1[c]ccnc1F + hydrogen atom, [H]", "enthalpy_of_homolysis_kcal_per_mol": 115.4}
{"bond": "C-H", "radicals_formed": "Fc1c[c]cnc1F + hydrogen atom, [H]", "enthalpy_of_homolysis_kcal_per_mol": 114.7}
{"bond": "C-H", "radicals_formed": "Fc1cc[c]nc1F + hydrogen atom, [H]", "enthalpy_of_homolysis_kcal_per_mol": 109.9}

CN(C)C=COP(=O)(O)O

{"bond": "O-P", "radicals_formed": "CN(C)C=CO[P](=O)O + hydroxyl radical, [OH]", "enthalpy_of_homolysis_kcal_per_mol": 124.8}
{"bond": "C-H", "radicals_formed": "CN(C)C=[C]OP(=O)(O)O + hydrogen atom, [H]", "enthalpy_of_homolysis_kcal_per_mol": 110.8}
{"bond": "C-O", "radicals_formed": "[CH]=CN(C)C + [O]P(=O)(O)O", "enthalpy_of_homolysis_kcal_per_mol": 106.1}
{"bond": "C-H", "radicals_formed": "CN(C)[C]=COP(=O)(O)O + hydrogen atom, [H]", "enthalpy_of_homolysis_kcal_per_mol": 106.0}
{"bond": "C-N", "radicals_formed": "C[N]C + [CH]=COP(=O)(O)O", "enthalpy_of_homolysis_kcal_per_mol": 99.5}
{"bond": "C-H", "radicals_formed": "[CH2]N(C)C=COP(=O)(O)O + hydrogen atom, [H]", "enthalpy_of_homolysis_kcal_per_mol": 94.9}
{"bond": "O-H", "radicals_formed": "CN(C)C=COP([O])(=O)O + hydrogen atom, [H]", "enthalpy_of_homolysis_kcal_per_mol": 89.7}
{"bond": "O-P", "radicals_formed": "CN(C)C=C[O] + O=[P](O)O", "enthalpy_of_homolysis_kcal_per_mol": 77.7}
{"bond": "C-N", "radicals_formed": "methyl radical, [CH3] + C[N]C=COP(=O)(O)O", "enthalpy_of_homolysis_kcal_per_mol": 62.9}

N#CCC#CCC=O

{"bond": "C-C", "radicals_formed": "[C]#CCC#N + [CH2]C=O", "enthalpy_of_homolysis_kcal_per_mol": 117.3}
{"bond": "C-C", "radicals_formed": "[CH2]C#N + [C]#CCC=O", "enthalpy_of_homolysis_kcal_per_mol": 114.1}
{"bond": "C-C", "radicals_formed": "[C]#N + [CH2]C#CCC=O", "enthalpy_of_homolysis_kcal_per_mol": 105.2}
{"bond": "C-H", "radicals_formed": "N#CCC#CC[C]=O + hydrogen atom, [H]", "enthalpy_of_homolysis_kcal_per_mol": 89.9}
{"bond": "C-H", "radicals_formed": "N#C[CH]C#CCC=O + hydrogen atom, [H]", "enthalpy_of_homolysis_kcal_per_mol": 83.6}
{"bond": "C-H", "radicals_formed": "N#CCC#C[CH]C=O + hydrogen atom, [H]", "enthalpy_of_homolysis_kcal_per_mol": 83.4}
{"bond": "C-C", "radicals_formed": "[CH2]C#CCC#N + formyl radical, [CH]=O", "enthalpy_of_homolysis_kcal_per_mol": 71.0}

CC(=O)CC1C=C1C(F)F

{"bond": "C-H", "radicals_formed": "CC(=O)CC1[C]=C1C(F)F + hydrogen atom, [H]", "enthalpy_of_homolysis_kcal_per_mol": 109.6}
{"bond": "C-F", "radicals_formed": "CC(=O)CC1C=C1[CH]F + fluorine atom, [F]", "enthalpy_of_homolysis_kcal_per_mol": 101.6}
{"bond": "C-C", "radicals_formed": "CC(=O)CC1[C]=C1 + F[CH]F", "enthalpy_of_homolysis_kcal_per_mol": 101.1}
{"bond": "C-H", "radicals_formed": "CC(=O)C[C]1C=C1C(F)F + hydrogen atom, [H]", "enthalpy_of_homolysis_kcal_per_mol": 99.8}
{"bond": "C-H", "radicals_formed": "[CH2]C(=O)CC1C=C1C(F)F + hydrogen atom, [H]", "enthalpy_of_homolysis_kcal_per_mol": 96.3}
{"bond": "C-H", "radicals_formed": "CC(=O)[CH]C1C=C1C(F)F + hydrogen atom, [H]", "enthalpy_of_homolysis_kcal_per_mol": 89.4}
{"bond": "C-H", "radicals_formed": "CC(=O)CC1C=C1[C](F)F + hydrogen atom, [H]", "enthalpy_of_homolysis_kcal_per_mol": 88.7}
{"bond": "C-C", "radicals_formed": "[CH2]C(C)=O + FC(F)C1=C[CH]1", "enthalpy_of_homolysis_kcal_per_mol": 85.7}
{"bond": "C-C", "radicals_formed": "methyl radical, [CH3] + O=[C]CC1C=C1C(F)F", "enthalpy_of_homolysis_kcal_per_mol": 84.8}
{"bond": "C-C", "radicals_formed": "acetyl radical, C[C]=O + [CH2]C1C=C1C(F)F", "enthalpy_of_homolysis_kcal_per_mol": 80.0}